Bond dissociation enthalpy by substituent (calculated, gas phase, 298.15 K, ±2 kJ/mol)

substituent	molecule	product	bond dissociation enthalpy (kJ/mol)
nitro	O=[N+]([O-])CC(Cl)CF	O=[N+]([O-])C[CH]CF + [Cl]	345
acetyl	CC(=O)CC(Cl)CF	CC(=O)C[CH]CF + [Cl]	353
H	CC(Cl)CF	C[CH]CF + [Cl]	355
fluoromethyl	FCCC(Cl)CF	FC[CH]CCF + [Cl]	357
methyl	CCC(Cl)CF	CC[CH]CF + [Cl]	357
benzyl	FCC(Cl)CCc1ccccc1	FC[CH]CCc1ccccc1 + [Cl]	359
hydroxy	OCC(Cl)CF	OC[CH]CF + [Cl]	360

substituent	molecule	product	bond dissociation enthalpy (kJ/mol)
dimethylamino	COC(=O)c1cc(N(C)C)n[nH]1	COC(=O)C1=CC(N(C)C)=N[N]1 + [H]	383
methylthio	COC(=O)c1cc(SC)n[nH]1	COC(=O)C1=CC(SC)=N[N]1 + [H]	417
mercapto	COC(=O)c1cc(S)n[nH]1	COC(=O)C1=CC(S)=N[N]1 + [H]	426
phenyl	COC(=O)c1cc(-c2ccccc2)n[nH]1	COC(=O)C1=CC(c2ccccc2)=N[N]1 + [H]	436
cyclopropyl	COC(=O)c1cc(C2CC2)n[nH]1	COC(=O)C1=CC(C2CC2)=N[N]1 + [H]	440
acetoxy	COC(=O)c1cc(OC(C)=O)n[nH]1	COC(=O)C1=CC(OC(C)=O)=N[N]1 + [H]	446
methyl	COC(=O)c1cc(C)n[nH]1	COC(=O)C1=CC(C)=N[N]1 + [H]	456
fluoro	COC(=O)c1cc(F)n[nH]1	COC(=O)C1=CC(F)=N[N]1 + [H]	456
H	COC(=O)c1ccn[nH]1	COC(=O)C1=CC=N[N]1 + [H]	472
carbamoyl	COC(=O)c1cc(C(N)=O)n[nH]1	COC(=O)C1=CC(C(N)=O)=N[N]1 + [H]	473
carboxy	COC(=O)c1cc(C(=O)O)n[nH]1	COC(=O)C1=CC(C(=O)O)=N[N]1 + [H]	481
trifluoromethyl	COC(=O)c1cc(C(F)(F)F)n[nH]1	COC(=O)C1=CC(C(F)(F)F)=N[N]1 + [H]	482
nitro	COC(=O)c1cc([N+](=O)[O-])n[nH]1	COC(=O)C1=CC([N+](=O)[O-])=N[N]1 + [H]	491

substituent	molecule	product	bond dissociation enthalpy (kJ/mol)
trimethylsilyl	C[Si](C)(C)CCCC=O	[CH2]C[Si](C)(C)C + [CH2]C=O	335
dimethylphosphino	CP(C)CCCC=O	[CH2]CP(C)C + [CH2]C=O	340
H	CCCC=O	[CH2]C + [CH2]C=O	344
isopropyl	CC(C)CCCC=O	[CH2]CC(C)C + [CH2]C=O	345
methyl	CCCCC=O	[CH2]CC + [CH2]C=O	346
allyl	C=CCCCCC=O	[CH2]CCC=C + [CH2]C=O	346
benzyl	O=CCCCCc1ccccc1	[CH2]C=O + [CH2]CCc1ccccc1	347
2-oxopropyl	CC(=O)CCCCC=O	[CH2]CCC(C)=O + [CH2]C=O	347
difluoromethyl	O=CCCCC(F)F	[CH2]C=O + [CH2]CC(F)F	347
propargyl	C#CCCCCC=O	C#CCC[CH2] + [CH2]C=O	347
fluoromethyl	O=CCCCCF	[CH2]C=O + [CH2]CCF	348
chloromethyl	O=CCCCCCl	[CH2]C=O + [CH2]CCCl	349
methoxycarbonyl	COC(=O)CCCC=O	[CH2]CC(=O)OC + [CH2]C=O	350
4-(trifluoromethyl)phenyl	O=CCCCc1ccc(C(F)(F)F)cc1	[CH2]C=O + [CH2]Cc1ccc(C(F)(F)F)cc1	350
4-methylphenyl	Cc1ccc(CCCC=O)cc1	[CH2]Cc1ccc(C)cc1 + [CH2]C=O	351
4-methoxyphenyl	COc1ccc(CCCC=O)cc1	[CH2]Cc1ccc(OC)cc1 + [CH2]C=O	351
acetoxy	CC(=O)OCCCC=O	[CH2]COC(C)=O + [CH2]C=O	353
fluoro	O=CCCCF	[CH2]C=O + [CH2]CF	353
2-furyl	O=CCCCc1ccco1	[CH2]C=O + [CH2]Cc1ccco1	353
trifluoromethoxy	O=CCCCOC(F)(F)F	[CH2]C=O + [CH2]COC(F)(F)F	354